Vibrations, computed (gas phase, harmonic)

NC[C@H]1C(=O)NC(=O)[C@@H]1C(=O)O, C6H8N2O4

Harmonic vibrations (cm^-1): 48, 81, 97, 148, 156, 188, 250, 284, 293, 404, 414, 467, 549, 599, 621, 645, 654, 670, 728, 770, 776, 837, 887, 924, 967, 988, 1014, 1103, 1133, 1184, 1197, 1205, 1257, 1268, 1328, 1345, 1362, 1378, 1394, 1418, 1443, 1509, 1666, 1780, 1837, 1843, 3028, 3041, 3074, 3111, 3516, 3551, 3603, 3618
Zero-point energy: 96.7 kcal/mol
Entropy at 298.15 K (vibrations below 60 cm^-1 counted as 60): 431.2 J/(mol K)
Rotational constants (GHz): 1.329, 0.819, 0.604

C#C[C@H](CC(C)C)OC(C)=O, C9H14O2

Harmonic vibrations (cm^-1): 35, 42, 56, 83, 86, 115, 177, 217, 235, 258, 286, 298, 370, 386, 425, 450, 550, 564, 612, 645, 654, 680, 834, 843, 928, 933, 962, 976, 988, 1013, 1063, 1073, 1105, 1156, 1172, 1206, 1258, 1283, 1312, 1365, 1368, 1385, 1401, 1409, 1415, 1425, 1481, 1486, 1487, 1496, 1502, 1512, 1520, 1797, 2182, 3028, 3030, 3034, 3041, 3068, 3087, 3100, 3104, 3108, 3112, 3114, 3143, 3183, 3463
Zero-point energy: 133.2 kcal/mol
Entropy at 298.15 K (vibrations below 60 cm^-1 counted as 60): 479.9 J/(mol K)
Rotational constants (GHz): 1.461, 0.675, 0.542

C#C[C@H]1CCCC[C@H]1OC, C9H14O

Harmonic vibrations (cm^-1): 70, 113, 134, 149, 233, 242, 252, 325, 348, 403, 418, 474, 509, 610, 645, 648, 658, 785, 816, 864, 898, 927, 954, 985, 1050, 1052, 1092, 1107, 1142, 1155, 1161, 1185, 1220, 1252, 1269, 1283, 1317, 1340, 1344, 1370, 1381, 1389, 1403, 1418, 1479, 1488, 1493, 1497, 1502, 1509, 1520, 2168, 2950, 2994, 3020, 3028, 3038, 3047, 3048, 3060, 3081, 3087, 3093, 3101, 3136, 3461
Zero-point energy: 133.2 kcal/mol
Entropy at 298.15 K (vibrations below 60 cm^-1 counted as 60): 408.7 J/(mol K)
Rotational constants (GHz): 1.748, 1.176, 0.912

COc1c(C#N)cccc1CCCC1CCCCC1, C17H23NO

Harmonic vibrations (cm^-1): 17, 24, 36, 67, 81, 91, 116, 133, 138, 156, 168, 181, 212, 231, 268, 311, 326, 337, 379, 396, 429, 440, 442, 464, 494, 539, 563, 582, 589, 625, 680, 742, 780, 792, 800, 814, 826, 839, 862, 904, 907, 932, 937, 955, 989, 993, 1022, 1045, 1046, 1057, 1069, 1078, 1091, 1102, 1120, 1134, 1142, 1182, 1185, 1196, 1209, 1214, 1251, 1263, 1269, 1277, 1292, 1294, 1296, 1307, 1327, 1329, 1340, 1351, 1369, 1375, 1386, 1388, 1392, 1404, 1411, 1465, 1482, 1486, 1488, 1491, 1492, 1496, 1501, 1503, 1507, 1510, 1511, 1513, 1632, 1639, 2280, 2984, 2999, 3000, 3008, 3015, 3018, 3022, 3027, 3031, 3039, 3043, 3060, 3071, 3072, 3073, 3077, 3079, 3097, 3104, 3161, 3175, 3201, 3215
Zero-point energy: 230.7 kcal/mol
Entropy at 298.15 K (vibrations below 60 cm^-1 counted as 60): 587.6 J/(mol K)
Rotational constants (GHz): 0.783, 0.138, 0.132

CC(=O)[C@]1(C(C)(C)CCl)CC[C@@H](NP(C)C)C1, C13H25ClNOP

Harmonic vibrations (cm^-1): 24, 36, 48, 64, 78, 109, 124, 148, 163, 176, 194, 198, 218, 223, 229, 239, 258, 263, 292, 305, 330, 343, 346, 358, 372, 402, 436, 457, 511, 525, 556, 586, 599, 625, 683, 718, 722, 763, 792, 822, 826, 841, 870, 873, 900, 914, 926, 953, 964, 966, 967, 983, 1008, 1022, 1027, 1040, 1076, 1127, 1139, 1159, 1171, 1181, 1201, 1224, 1237, 1270, 1276, 1293, 1302, 1311, 1319, 1323, 1326, 1333, 1350, 1365, 1400, 1406, 1428, 1450, 1462, 1463, 1473, 1474, 1481, 1484, 1488, 1493, 1496, 1498, 1504, 1514, 1519, 1525, 1746, 3014, 3021, 3031, 3038, 3041, 3044, 3051, 3054, 3082, 3083, 3094, 3101, 3108, 3112, 3119, 3121, 3125, 3135, 3136, 3139, 3140, 3142, 3150, 3163, 3495
Zero-point energy: 229.4 kcal/mol
Entropy at 298.15 K (vibrations below 60 cm^-1 counted as 60): 612.0 J/(mol K)
Rotational constants (GHz): 0.632, 0.202, 0.189

c1nscc1C[C@H]1CS[C@H]2CSCC[C@H]12, C11H15NS3

Harmonic vibrations (cm^-1): 25, 38, 52, 92, 106, 141, 169, 243, 247, 285, 310, 338, 358, 409, 429, 473, 486, 503, 549, 604, 671, 686, 728, 740, 758, 789, 799, 804, 842, 852, 864, 880, 907, 908, 948, 982, 1008, 1014, 1049, 1069, 1093, 1110, 1130, 1144, 1160, 1164, 1168, 1198, 1236, 1247, 1257, 1268, 1286, 1295, 1315, 1336, 1338, 1357, 1377, 1382, 1389, 1405, 1422, 1469, 1475, 1484, 1489, 1498, 1579, 2978, 3014, 3024, 3034, 3038, 3044, 3047, 3052, 3074, 3083, 3107, 3112, 3121, 3185, 3235
Zero-point energy: 153.5 kcal/mol
Entropy at 298.15 K (vibrations below 60 cm^-1 counted as 60): 500.4 J/(mol K)
Rotational constants (GHz): 1.101, 0.191, 0.172